Computed geometry (gas phase, Å, at the energy minimum)

26
C9H11N3O3
H -0.37 2.28 -1.62
H 0.30 -0.27 -2.21
C 2.79 -0.91 -0.03
C -3.55 0.08 0.72
H 2.19 -1.86 -1.84
H -4.27 0.34 -0.05
C 2.58 0.10 0.90
H 3.23 0.18 1.76
N -2.39 0.96 0.56
C -1.75 1.03 -0.63
N -3.29 -1.33 0.62
C 1.53 0.98 0.69
C 0.95 -0.17 -1.35
C -0.45 1.80 -0.64
H -1.94 1.34 1.37
H -3.98 0.30 1.69
C 1.99 -1.06 -1.15
C 0.71 0.86 -0.43
O -2.17 0.46 -1.63
H -2.94 -1.55 -0.30
N 3.89 -1.85 0.19
H -0.45 2.58 0.12
H -2.60 -1.63 1.30
H 1.36 1.78 1.40
O 4.57 -1.71 1.20
O 4.07 -2.72 -0.65
SMILES: NCNC(=O)Cc1ccc([N+](=O)[O-])cc1